# Geometry (calculated, isolated molecules, Å, at the energy minimum)

15
C4H7BrClNO
H -1.4535 -0.4612 -1.1230
C -0.1084 1.1034 -1.6322
H -0.5965 1.3229 -2.5762
H -0.4387 1.8071 -0.8769
C -0.3261 0.0324 1.2859
C 0.2836 -0.6960 0.0931
O -1.3074 0.7377 1.1668
H -0.0132 -1.0064 -1.9942
H -0.0980 0.2454 3.2794
H 1.3560 -0.5231 0.0582
Br 0.1074 -2.6206 0.4066
H 0.9791 -0.8869 2.5665
N 0.3487 -0.1140 2.4547
C -0.3753 -0.3322 -1.2197
Cl 1.6423 1.3915 -1.8892

Structure: NC(=O)[C@@H](Br)CCCl